# Conformers (computed, gas phase, atoms numbered as in the SMILES, hydrogens last, ±0.1 kcal/mol)

## C[S@@](=O)[C@H]1C=C[C@H](C)C=C1

conformer: shape | relative energy (kcal/mol)
1: C1-S2-C4-C5 -58° | 0.00
2: C1-S2-C4-C5 63° | 1.22
3: C1-S2-C4-C5 -180° | 1.85

## C[C@H]1C=C[C@@H](S)C=C1

1: C4-C5-S6-H16 63° | 0.00
2: C4-C5-S6-H16 -71° | 1.46

## C[C@H]1C=C[C@H](S)C=C1

1: C4-C5-S6-H16 -63° | 0.00
2: C4-C5-S6-H16 164° | 1.56

## C[C@H]1C=C[C@H](c2cccs2)C=C1

1: C4-C5-C6-C7 117° | 0.00
2: C4-C5-C6-C7 -62° | 0.58

## CC[C@H]1C=C[C@@H](B(O)O)C=C1

1: C1-C2-C3-C4 -66°; C5-C6-B7-O8 88°; C6-B7-O8-H21 1°; C6-B7-O9-H22 176° | 0.00
2: C1-C2-C3-C4 174°; C5-C6-B7-O8 23°; C6-B7-O8-H21 -3°; C6-B7-O9-H22 -176° | 0.21
3: C1-C2-C3-C4 -67°; C5-C6-B7-O8 91°; C6-B7-O8-H21 1°; C6-B7-O9-H22 -4° | 2.44
4: C1-C2-C3-C4 174°; C5-C6-B7-O8 24°; C6-B7-O8-H21 177°; C6-B7-O9-H22 -176° | 5.39

## CC[C@H]1C=C[C@H](B(O)O)C=C1

1: C1-C2-C3-C4 -62°; C5-C6-B7-O8 156°; C6-B7-O8-H21 177°; C6-B7-O9-H22 2° | 0.00
2: C1-C2-C3-C4 171°; C5-C6-B7-O8 156°; C6-B7-O8-H21 176°; C6-B7-O9-H22 2° | 0.49
3: C1-C2-C3-C4 66°; C5-C6-B7-O8 -26°; C6-B7-O8-H21 3°; C6-B7-O9-H22 176° | 0.50
4: C1-C2-C3-C4 62°; C5-C6-B7-O8 -157°; C6-B7-O8-H21 -177°; C6-B7-O9-H22 177° | 5.14